Conformers, computed (isolated molecules, atoms numbered as in the SMILES, hydrogens last, ±0.1 kcal/mol)

CC(=O)C/C=C\COP(=O)(O)O:

conformer	shape	ΔE (kcal/mol)
1	C1-C2-C4-C5 178°; C2-C4-C5-C6 -107°; C5-C6-C7-O8 104°; C6-C7-O8-P9 -72°; C7-O8-P9-O10 -37°; hydrogen bond O12-H···O3 1.80 Å	0.00
2	C1-C2-C4-C5 -179°; C2-C4-C5-C6 107°; C5-C6-C7-O8 -103°; C6-C7-O8-P9 74°; C7-O8-P9-O10 34°; hydrogen bond O11-H···O3 1.81 Å	0.05
3	C1-C2-C4-C5 -171°; C2-C4-C5-C6 -102°; C5-C6-C7-O8 11°; C6-C7-O8-P9 88°; C7-O8-P9-O10 -152°; hydrogen bond O11-H···O3 1.80 Å	3.29
4	C1-C2-C4-C5 -63°; C2-C4-C5-C6 -77°; C5-C6-C7-O8 126°; C6-C7-O8-P9 -79°; C7-O8-P9-O10 65°; hydrogen bond O12-H···O3 1.84 Å	3.67
5	C1-C2-C4-C5 -89°; C2-C4-C5-C6 -102°; C5-C6-C7-O8 -5°; C6-C7-O8-P9 131°; C7-O8-P9-O10 57°; hydrogen bond O11-H···O3 1.72 Å	4.82

CC(=O)C/C=C/CO[N+](=O)[O-]:

conformer	shape	ΔE (kcal/mol)
1	C1-C2-C4-C5 176°; C2-C4-C5-C6 -123°; C5-C6-C7-O8 122°; C6-C7-O8-N9 -77°; C7-O8-N9-O10 171°	0.00
2	C1-C2-C4-C5 -174°; C2-C4-C5-C6 125°; C5-C6-C7-O8 -119°; C6-C7-O8-N9 -177°; C7-O8-N9-O10 179°	0.25
3	C1-C2-C4-C5 -166°; C2-C4-C5-C6 132°; C5-C6-C7-O8 111°; C6-C7-O8-N9 77°; C7-O8-N9-O10 2°	0.38
4	C1-C2-C4-C5 164°; C2-C4-C5-C6 -133°; C5-C6-C7-O8 -121°; C6-C7-O8-N9 -176°; C7-O8-N9-O10 178°	0.41

CC(=O)NC/C=C/CBr:

conformer	shape	ΔE (kcal/mol)
1	C1-C2-N4-C5 174°; C2-N4-C5-C6 -86°; N4-C5-C6-C7 -120°; C6-C7-C8-Br9 -116°	0.00
2	C1-C2-N4-C5 176°; C2-N4-C5-C6 -85°; N4-C5-C6-C7 -119°; C6-C7-C8-Br9 -115°	0.01
3	C1-C2-N4-C5 179°; C2-N4-C5-C6 -101°; N4-C5-C6-C7 -119°; C6-C7-C8-Br9 -114°	0.06
4	C1-C2-N4-C5 -175°; C2-N4-C5-C6 84°; N4-C5-C6-C7 119°; C6-C7-C8-Br9 -116°	0.42

CC(=O)NC/C=C\CBr:

conformer	shape	ΔE (kcal/mol)
1	C1-C2-N4-C5 176°; C2-N4-C5-C6 -113°; N4-C5-C6-C7 63°; C6-C7-C8-Br9 -105°	0.00
2	C1-C2-N4-C5 -174°; C2-N4-C5-C6 82°; N4-C5-C6-C7 -110°; C6-C7-C8-Br9 -100°	0.34
3	C1-C2-N4-C5 -173°; C2-N4-C5-C6 85°; N4-C5-C6-C7 104°; C6-C7-C8-Br9 -81°	0.85
4	C1-C2-N4-C5 177°; C2-N4-C5-C6 -163°; N4-C5-C6-C7 59°; C6-C7-C8-Br9 -104°	1.18